Enthalpies of isomers, computed (isolated molecules, 298.15 K):

**C6H10N2O (±0.4 kcal/mol)**

isomer,enthalpy above the lowest of these (kcal/mol)
Cc1cc(N(C)C)on1,15.4
C/N=C(/CO)CCC#N,0.0

**C17H22NO3PS (±0.3 kcal/mol)**

isomer,enthalpy above the lowest of these (kcal/mol)
CCO[C@@]1(C#N)CCCS[C@@H]1Oc1cccc(C=O)c1P(C)C,2.4
CCO[C@@]1(C#N)CCCS[C@H]1Oc1cccc(C=O)c1P(C)C,0.0

**C12H15NO2 (±0.2 kcal/mol)**

isomer,enthalpy above the lowest of these (kcal/mol)
CO/C(Cc1ccc(C)cc1)=N\CC=O,3.4
CO/C(Cc1ccc(C)cc1)=N/CC=O,0.0

**C12H26BN2O5PSi (±0.3 kcal/mol)**

isomer,enthalpy above the lowest of these (kcal/mol)
CP(C)[C@@]12CC[C@@H]1OC[C@H]([N+](=O)[O-])[C@H]([Si](C)(C)CB(O)O)N2,5.4
CP(C)[C@@]12CC[C@@H]1OC[C@@H]([N+](=O)[O-])[C@H]([Si](C)(C)CB(O)O)N2,2.6
CP(C)[C@@]12CC[C@@H]1OC[C@H]([N+](=O)[O-])[C@@H]([Si](C)(C)CB(O)O)N2,1.0
CP(C)[C@@]12CC[C@@H]1OC[C@@H]([N+](=O)[O-])[C@@H]([Si](C)(C)CB(O)O)N2,0.0

**C6H5NO2 (±0.4 kcal/mol)**

isomer,enthalpy above the lowest of these (kcal/mol)
[O-]/[O+]=C\c1ccncc1,68.6
C#CN[C@@H](C#C)C(=O)O,48.8
C#Cc1nc(OC)co1,31.2
C=CCC(=O)C(=O)C#N,7.3
COc1ccc(C#N)o1,0.0

**C4H5NO2 (±0.17 kcal/mol)**

isomer,enthalpy above the lowest of these (kcal/mol)
COO/C=C\C#N,1.1
COO/C=C/C#N,0.0

**C9H12BrFN2O5S (±0.3 kcal/mol)**

isomer,enthalpy above the lowest of these (kcal/mol)
NS(=O)(=O)c1cncc(Br)c1O[C@@H](CO)C[C@@H](O)F,1.3
NS(=O)(=O)c1cncc(Br)c1O[C@@H](CO)C[C@H](O)F,0.0

**C15H24N2S (±0.3 kcal/mol)**

isomer,enthalpy above the lowest of these (kcal/mol)
N#CC1(CS[C@@H]2CCCNC2)C[C@@H]2CCC[C@H]2C1,9.6
N#CC1(CS[C@@H]2CCCNC2)C[C@H]2CCC[C@@H]2C1,9.3
N#C[C@]1(CS[C@@H]2CCCNC2)C[C@H]2CCC[C@H]2C1,1.1
N#C[C@@]1(CS[C@@H]2CCCNC2)C[C@H]2CCC[C@H]2C1,0.0